Bonds broken and formed, calculated (isolated molecules, 298.15 K, bond dissociation enthalpies in kJ/mol, ±1.9 kJ/mol)

CS(=O)NC(N)=S + N → CS(=O)NC(=S)NN + [H][H]
Broken: N-H in CS(=O)NC(N)=S 406.5, N-H in N 448.6
Formed: N-N in CS(=O)NC(=S)NN 261.2, H-H in [H][H] 435.4
ΔH = 855.1 - 696.6 = 158.5 kJ/mol